Geometry, computed (gas phase, Å, at the energy minimum)

19
C5H10O3S
C -0.068 1.994 -1.981
S -2.340 0.296 2.025
H -0.870 -1.332 0.025
O 1.388 -2.321 -0.422
O -0.141 0.599 -0.100
H -0.737 -1.342 2.506
C 1.210 -1.352 0.581
H 1.119 -1.909 -1.251
O 0.256 -0.384 -2.081
H 1.970 -0.565 0.533
H -1.061 2.392 -1.777
C 0.037 0.607 -1.426
H -2.051 1.424 1.370
H 0.655 2.641 -1.490
C -0.673 -0.403 1.959
H 1.337 -1.874 1.529
H 0.025 0.247 2.486
H 0.113 1.971 -3.048
C -0.170 -0.690 0.560

Structure: CC(=O)O[C@@H](CO)CS

25
C7H14N2O2
H 0.849 2.630 0.389
C 0.134 -1.424 0.182
H 4.020 1.719 -1.106
C -2.713 -0.703 0.809
H 3.361 0.364 -2.026
H -4.244 -0.113 2.151
H -1.299 -0.729 -1.287
C 0.948 0.439 -1.017
H 0.230 -2.148 0.992
H -3.519 -1.700 2.502
H 1.041 -0.047 -1.991
H 3.570 0.218 -0.270
C -3.859 -1.028 1.716
C 3.299 0.903 -1.081
C -1.112 -1.588 -0.650
N 1.964 1.454 -0.926
H -1.037 -2.488 -1.257
O -2.249 0.392 0.623
O -2.243 -1.816 0.204
C 1.852 2.213 0.309
H -0.028 0.928 -0.954
N 1.060 -0.572 0.041
H -4.639 -1.540 1.158
H 2.047 1.601 1.199
H 2.568 3.034 0.288

Structure: CC(=O)OC/C=N\CN(C)C

15
C6H5N3O
C -1.418 -1.270 -0.301
C -2.586 0.606 -1.367
H -2.251 -1.925 -0.503
N -3.531 0.988 -1.913
C -1.433 0.068 -0.683
C 0.627 0.378 0.186
N -0.423 0.903 -0.449
H 1.407 2.137 1.056
N 0.749 -0.883 0.598
H -0.174 -2.724 0.687
C -0.276 -1.701 0.351
H 2.116 1.711 -0.496
C 1.782 1.301 0.459
H 2.569 -0.251 1.258
O 2.841 0.663 1.117

Structure: N#Cc1ccnc(CO)n1

43
C16H22N4O
C 0.180 2.012 1.156
H -0.531 4.408 -0.014
H 0.680 -5.562 -0.049
C -1.656 0.139 -2.245
H -1.707 -0.392 -3.193
C -1.667 2.846 -0.963
H -2.107 -1.495 -0.935
C -1.006 0.010 0.161
H 2.007 1.409 -0.836
C 1.572 -2.541 0.337
H -1.885 2.305 1.730
H 0.354 2.630 -1.580
C -1.286 -0.795 -1.105
N 1.934 -2.773 -0.979
H -2.641 0.583 -2.058
O -0.684 1.155 -2.434
H 1.714 -4.544 -2.117
C -0.462 1.966 -1.280
C 1.583 -4.013 -1.189
C -1.020 2.909 1.445
N 1.283 -1.431 2.408
H 1.058 2.653 1.012
C 1.000 -3.674 0.899
N 0.732 -2.540 2.944
C 1.414 0.563 -0.476
H -1.904 3.426 -1.856
H 2.394 0.551 1.475
C -1.372 3.751 0.227
H 1.324 -0.118 -1.322
H 0.118 -4.479 2.733
C 0.030 1.120 -0.087
H 3.231 -0.323 0.195
H -0.792 3.547 2.300
C 0.577 -3.640 2.227
H -1.940 0.467 0.496
N 1.011 -4.616 -0.100
H -2.228 4.394 0.434
H 0.391 1.380 2.021
H -0.681 -0.637 0.975
C 2.249 -0.111 0.624
C 1.688 -1.397 1.141
H -0.411 -1.381 -1.391
H -2.544 2.240 -0.733

Structure: c1nc2c(CC[C@@]34CCCC[C@@H]3OCCC4)nncc2[nH]1

41
C13H17N5O5S
C 0.820 0.634 -0.366
C 1.812 -3.158 -1.113
H -0.425 -1.780 -1.388
C -0.193 -1.814 -0.323
S 0.678 0.538 -2.171
N 1.110 -2.460 -0.211
H 2.927 2.966 -0.589
C 2.266 0.920 0.028
N 2.910 -3.073 0.705
C -2.147 0.253 1.650
O -1.539 0.284 2.691
H 2.508 1.955 -2.638
H 2.476 0.467 0.995
N 1.821 -2.419 0.931
H -2.182 -0.038 -0.472
H 0.957 2.858 -2.537
C -1.225 -2.594 0.364
H 1.316 1.808 -3.951
H -5.213 0.138 2.577
O 0.927 2.953 -0.141
O -0.719 0.578 -2.524
H -3.845 -0.643 3.423
C -1.501 0.347 0.281
O -3.476 0.190 1.557
H 0.286 1.722 1.354
C 2.269 2.486 0.131
H 2.554 2.801 1.134
C -2.098 -3.198 0.933
H -3.940 1.124 3.350
N -1.255 1.800 0.022
H 0.208 -0.517 1.303
H -2.859 -3.744 1.433
C 1.450 1.956 -2.881
H -1.435 1.957 -0.963
H 1.493 -3.327 -2.125
C -4.159 0.203 2.817
H 2.997 0.538 -0.681
O 1.445 -0.610 -2.576
C 0.160 1.861 0.270
C -0.117 -0.405 0.267
N 2.936 -3.554 -0.566

Structure: C#C[C@@H]([C@@H]1[C@@H](C(=O)OC)N[C@@H]2OCC[C@@]12S(C)(=O)=O)n1cnnn1

17
C7H8S2
H 2.996 1.872 -1.942
C -0.184 0.662 0.537
S 1.543 2.629 -0.176
H -0.332 1.215 1.457
H -1.964 -0.637 2.304
H 3.629 1.425 -0.335
C -1.835 -1.072 1.325
H -3.180 -2.824 1.477
H -2.489 -3.416 -0.987
C -2.145 -2.582 -0.400
H 3.736 3.101 -0.905
S -1.034 -1.461 -1.069
C 3.130 2.198 -0.913
C -1.002 -0.525 0.380
H 0.906 0.561 -1.276
C 0.713 1.107 -0.357
C -2.488 -2.252 0.880

Structure: CS/C=C/c1cccs1